Calculated conformers (gas phase, atoms numbered as in the SMILES, hydrogens last, from a machine-learned potential, ±0.1 kcal/mol)

**CC(C)(C)CC(=O)c1cccc(C2CC2)c1**

{"conformer": "1", "shape": "C1-C2-C5-C6 -180°; C2-C5-C6-O7 -1°; C5-C6-C8-C9 1°; C11-C12-C13-C14 -146°", "delta_e_kcal_per_mol": 0.00}
{"conformer": "2", "shape": "C1-C2-C5-C6 -63°; C2-C5-C6-O7 83°; C5-C6-C8-C9 -12°; C11-C12-C13-C14 146°", "delta_e_kcal_per_mol": 0.21}
{"conformer": "3", "shape": "C1-C2-C5-C6 -62°; C2-C5-C6-O7 1°; C5-C6-C8-C9 -1°; C11-C12-C13-C14 35°", "delta_e_kcal_per_mol": 0.21}
{"conformer": "4", "shape": "C1-C2-C5-C6 -62°; C2-C5-C6-O7 0°; C5-C6-C8-C9 -180°; C11-C12-C13-C14 -144°", "delta_e_kcal_per_mol": 0.33}
{"conformer": "5", "shape": "C1-C2-C5-C6 179°; C2-C5-C6-O7 -84°; C5-C6-C8-C9 -171°; C11-C12-C13-C14 128°", "delta_e_kcal_per_mol": 1.23}

**CC(C)(C)CC(=O)c1cccc(Cl)c1**

{"conformer": "1", "shape": "C1-C2-C5-C6 -62°; C2-C5-C6-O7 0°; C5-C6-C8-C9 180°", "delta_e_kcal_per_mol": 0.00}
{"conformer": "2", "shape": "C1-C2-C5-C6 -180°; C2-C5-C6-O7 0°; C5-C6-C8-C9 0°", "delta_e_kcal_per_mol": 0.07}
{"conformer": "3", "shape": "C1-C2-C5-C6 -178°; C2-C5-C6-O7 -82°; C5-C6-C8-C9 -174°", "delta_e_kcal_per_mol": 0.15}
{"conformer": "4", "shape": "C1-C2-C5-C6 64°; C2-C5-C6-O7 -82°; C5-C6-C8-C9 7°", "delta_e_kcal_per_mol": 0.29}

**CC(C)(C)CC(=O)c1cccc(O)c1**

{"conformer": "1", "shape": "C1-C2-C5-C6 -61°; C2-C5-C6-O7 0°; C5-C6-C8-C9 0°; C11-C12-O13-H29 -180°", "delta_e_kcal_per_mol": 0.00}
{"conformer": "2", "shape": "C1-C2-C5-C6 -64°; C2-C5-C6-O7 81°; C5-C6-C8-C9 -4°; C11-C12-O13-H29 -179°", "delta_e_kcal_per_mol": 0.18}
{"conformer": "3", "shape": "C1-C2-C5-C6 61°; C2-C5-C6-O7 83°; C5-C6-C8-C9 -8°; C11-C12-O13-H29 -180°", "delta_e_kcal_per_mol": 0.19}
{"conformer": "4", "shape": "C1-C2-C5-C6 -180°; C2-C5-C6-O7 0°; C5-C6-C8-C9 179°; C11-C12-O13-H29 0°", "delta_e_kcal_per_mol": 0.76}
{"conformer": "5", "shape": "C1-C2-C5-C6 62°; C2-C5-C6-O7 0°; C5-C6-C8-C9 0°; C11-C12-O13-H29 0°", "delta_e_kcal_per_mol": 0.85}

**CC(C)(C)CC(=O)c1cccc(S(C)(=O)=O)c1**

{"conformer": "1", "shape": "C1-C2-C5-C6 62°; C2-C5-C6-O7 -84°; C5-C6-C8-C9 -173°; C11-C12-S13-C14 -87°", "delta_e_kcal_per_mol": 0.00}
{"conformer": "2", "shape": "C1-C2-C5-C6 -179°; C2-C5-C6-O7 -1°; C5-C6-C8-C9 -176°; C11-C12-S13-C14 -86°", "delta_e_kcal_per_mol": 0.15}
{"conformer": "3", "shape": "C1-C2-C5-C6 -62°; C2-C5-C6-O7 0°; C5-C6-C8-C9 -5°; C11-C12-S13-C14 -98°", "delta_e_kcal_per_mol": 0.86}

**CC(C)(C)CC(=O)c1cccc([N+](=O)[O-])c1**

{"conformer": "1", "shape": "C1-C2-C5-C6 -180°; C2-C5-C6-O7 0°; C5-C6-C8-C9 -177°; C11-C12-N13-O14 0°", "delta_e_kcal_per_mol": 0.00}
{"conformer": "2", "shape": "C1-C2-C5-C6 180°; C2-C5-C6-O7 -84°; C5-C6-C8-C9 -174°; C11-C12-N13-O14 180°", "delta_e_kcal_per_mol": 0.03}
{"conformer": "3", "shape": "C1-C2-C5-C6 62°; C2-C5-C6-O7 0°; C5-C6-C8-C9 0°; C11-C12-N13-O14 -180°", "delta_e_kcal_per_mol": 0.67}
{"conformer": "4", "shape": "C1-C2-C5-C6 179°; C2-C5-C6-O7 -81°; C5-C6-C8-C9 2°; C11-C12-N13-O14 -179°", "delta_e_kcal_per_mol": 0.94}

**CC(C)(C)c1cccc(C(=O)CC#N)c1**

{"conformer": "1", "shape": "C1-C2-C5-C6 2°; C8-C9-C10-O11 -4°; C9-C10-C12-C13 -60°", "delta_e_kcal_per_mol": 0.00}
{"conformer": "2", "shape": "C1-C2-C5-C6 179°; C8-C9-C10-O11 177°; C9-C10-C12-C13 -64°", "delta_e_kcal_per_mol": 0.24}
{"conformer": "3", "shape": "C1-C2-C5-C6 0°; C8-C9-C10-O11 176°; C9-C10-C12-C13 -64°", "delta_e_kcal_per_mol": 0.33}
{"conformer": "4", "shape": "C1-C2-C5-C6 -180°; C8-C9-C10-O11 -180°; C9-C10-C12-C13 -180°", "delta_e_kcal_per_mol": 0.77}
{"conformer": "5", "shape": "C1-C2-C5-C6 0°; C8-C9-C10-O11 180°; C9-C10-C12-C13 180°", "delta_e_kcal_per_mol": 0.83}